# Heats of reaction, calculated (isolated molecules, 298.15 K, machine-learned potential, ±3 kJ/mol)

{"reaction": "C=CCC=CC(=O)CC(C)(C)C + water (O) → C=CCC=CC(O)(O)CC(C)(C)C", "type": "hydration of the carbonyl group", "reaction_enthalpy_kj_per_mol": -2.4, "delta_g_kj_per_mol": 46.2}
{"reaction": "C=CCC=CC(=O)CC(C)(C)C + hydrogen ([H][H]) → C=CCCCC(=O)CC(C)(C)C", "type": "hydrogenation of the C=C bond", "reaction_enthalpy_kj_per_mol": -119.1, "delta_g_kj_per_mol": -81.4}
{"reaction": "C=CCC=CC(=O)CC(F)(F)F + hydrogen ([H][H]) → C=CCCCC(=O)CC(F)(F)F", "type": "hydrogenation of the C=C bond", "reaction_enthalpy_kj_per_mol": -117.2, "delta_g_kj_per_mol": -78.8}
{"reaction": "C=CCC=CC(=O)CC(F)(F)F + hydrogen bromide (Br) → CC(Br)CC=CC(=O)CC(F)(F)F", "type": "addition of hydrogen bromide to the C=C bond", "reaction_enthalpy_kj_per_mol": -80.5, "delta_g_kj_per_mol": -32.6}
{"reaction": "C=CCC=CC(=O)CF + hydrogen cyanide (C#N) → C=CCC=CC(O)(C#N)CF", "type": "addition of hydrogen cyanide to the carbonyl group", "reaction_enthalpy_kj_per_mol": -41.5, "delta_g_kj_per_mol": 7.8}
{"reaction": "C=CCC=CC(=O)CF + 1,3-butadiene (C=CC=C) → C=CCC1CC=CCC1C(=O)CF", "type": "Diels-Alder reaction with 1,3-butadiene", "reaction_enthalpy_kj_per_mol": -159.0, "delta_g_kj_per_mol": -93.8}
{"reaction": "C=CCC=CC(=O)CNC(C)=O + water (O) → C=CCC=CC(O)(O)CNC(C)=O", "type": "hydration of the carbonyl group", "reaction_enthalpy_kj_per_mol": -19.6, "delta_g_kj_per_mol": 33.1}
{"reaction": "C=CCC=CC(=O)CNC(C)=O + chlorine (ClCl) → C=CCC=CC(=O)CNC(=O)CCl + hydrogen chloride (Cl)", "type": "chlorination of a saturated carbon", "reaction_enthalpy_kj_per_mol": -108.6, "delta_g_kj_per_mol": -103.7}
{"reaction": "C=CCC=CC(=O)COC + hydrogen ([H][H]) → C=CCC=CC(O)COC", "type": "hydrogenation of the C=O bond", "reaction_enthalpy_kj_per_mol": -64.8, "delta_g_kj_per_mol": -28.0}
{"reaction": "C=CCC=CC(=O)COC + methane (C) → C=CCC=CC(C)=O + dimethyl ether (COC)", "type": "exchange of groups with methane", "reaction_enthalpy_kj_per_mol": 10.8, "delta_g_kj_per_mol": 2.5}
{"reaction": "C=CCC=CC(=O)COC(C)=O + hydrogen ([H][H]) → C=CCCCC(=O)COC(C)=O", "type": "hydrogenation of the C=C bond", "reaction_enthalpy_kj_per_mol": -118.9, "delta_g_kj_per_mol": -80.6}
{"reaction": "C=CCC=CC(=O)COC(C)=O + methylamine (CN) → C=CCC=CC(COC(C)=O)=NC + water (O)", "type": "imine formation with methylamine", "reaction_enthalpy_kj_per_mol": -1.0, "delta_g_kj_per_mol": 3.2}
{"reaction": "C=CCC=CC(=O)CS + hydrogen ([H][H]) → CCCC=CC(=O)CS", "type": "hydrogenation of the C=C bond", "reaction_enthalpy_kj_per_mol": -128.3, "delta_g_kj_per_mol": -93.3}
{"reaction": "C=CCC=CC(=O)CS + methane (C) → C=CCC=CC(C)=O + methanethiol (CS)", "type": "exchange of groups with methane", "reaction_enthalpy_kj_per_mol": 8.5, "delta_g_kj_per_mol": -2.3}
{"reaction": "C=CCC=CC(=O)CS(C)(=O)=O + bromine (BrBr) → CS(=O)(=O)CC(=O)C=CCC(Br)CBr", "type": "addition of bromine to the C=C bond", "reaction_enthalpy_kj_per_mol": -119.6, "delta_g_kj_per_mol": -70.1}
{"reaction": "C=CCC=CC(=O)CS(C)(=O)=O + hydroxylamine (NO) → C=CCC=CC(CS(C)(=O)=O)=NO + water (O)", "type": "oxime formation", "reaction_enthalpy_kj_per_mol": -49.9, "delta_g_kj_per_mol": -42.7}
{"reaction": "CC(=O)CC(=O)C=CCC(C)(C)C + water (O) → CC(=O)CC(=O)CC(O)CC(C)(C)C", "type": "addition of water to the C=C bond", "reaction_enthalpy_kj_per_mol": -32.6, "delta_g_kj_per_mol": 15.8}
{"reaction": "CC(=O)CC(=O)C=CCC(C)(C)C + hydrogen ([H][H]) → CC(=O)CC(O)C=CCC(C)(C)C", "type": "hydrogenation of the C=O bond", "reaction_enthalpy_kj_per_mol": -54.2, "delta_g_kj_per_mol": -15.8}
{"reaction": "CC(=O)CC(=O)C=CCC(C)C + chlorine (ClCl) → CC(=O)CC(=O)C=CCC(C)CCl + hydrogen chloride (Cl)", "type": "chlorination of a saturated carbon", "reaction_enthalpy_kj_per_mol": -114.5, "delta_g_kj_per_mol": -111.7}
{"reaction": "CC(=O)CC(=O)C=CCC(C)C + bromine (BrBr) → CC(=O)CC(=O)C(Br)C(Br)CC(C)C", "type": "addition of bromine to the C=C bond", "reaction_enthalpy_kj_per_mol": -100.9, "delta_g_kj_per_mol": -50.9}
{"reaction": "CC(=O)CC(=O)C=CCC(F)(F)F + hydrogen ([H][H]) → CC(=O)CC(O)C=CCC(F)(F)F", "type": "hydrogenation of the C=O bond", "reaction_enthalpy_kj_per_mol": -63.0, "delta_g_kj_per_mol": -23.9}
{"reaction": "CC(=O)CC(=O)C=CCC(F)(F)F + hydrogen ([H][H]) → CC(=O)CC(=O)CCCC(F)(F)F", "type": "hydrogenation of the C=C bond", "reaction_enthalpy_kj_per_mol": -121.2, "delta_g_kj_per_mol": -84.8}
{"reaction": "CC(=O)CC(=O)C=CCC(N)=O + water (O) → CC(O)(O)CC(=O)C=CCC(N)=O", "type": "hydration of the carbonyl group", "reaction_enthalpy_kj_per_mol": -28.0, "delta_g_kj_per_mol": 24.6}
{"reaction": "CC(=O)CC(=O)C=CCC(N)=O + methylamine (CN) → CN=C(C=CCC(N)=O)CC(C)=O + water (O)", "type": "imine formation with methylamine", "reaction_enthalpy_kj_per_mol": -4.5, "delta_g_kj_per_mol": 2.2}